Computed positions (Å), relaxed positions (Å), forces (eV/Å, ±0.009) and work on the way back, half of force times distance (eV), distorted molecules. Atoms in the order of the SMILES, hydrogens last

O=NOc1ncccc1S

O1: at (-2.703, -2.874, -0.274); relaxed (-2.726, -2.876, -0.248); force (-2.265, -1.096, -0.232); work (0.024)
N2: at (-1.681, -2.425, -0.151); relaxed (-1.681, -2.410, -0.157); force (2.324, 0.897, 0.199); work (0.006)
O3: at (-1.820, -0.900, -0.025); relaxed (-1.808, -0.888, -0.088); force (0.596, 0.797, -0.397); work (0.021)
C4: at (-0.591, -0.269, -0.182); relaxed (-0.570, -0.319, -0.184); force (-0.412, -2.626, -1.057); work (0.062)
N5: at (0.230, -0.766, -1.138); relaxed (0.236, -0.769, -1.126); force (-0.754, 0.561, 0.816); work (0.002)
C6: at (1.434, -0.210, -1.236); relaxed (1.445, -0.207, -1.233); force (-0.250, 1.080, 0.848); work (0.002)
C7: at (1.866, 0.861, -0.436); relaxed (1.863, 0.837, -0.423); force (-0.991, -0.936, 0.128); work (0.014)
C8: at (0.976, 1.277, 0.549); relaxed (0.995, 1.312, 0.552); force (1.528, 1.403, 0.059); work (0.039)
C9: at (-0.265, 0.709, 0.706); relaxed (-0.255, 0.723, 0.700); force (-0.115, 0.951, 0.649); work (0.004)
S10: at (-1.326, 1.318, 1.967); relaxed (-1.344, 1.297, 1.951); force (-0.750, -0.695, -0.325); work (0.017)
H11: at (2.078, -0.576, -1.979); relaxed (2.086, -0.605, -2.007); force (0.628, -0.634, -0.947); work (0.025)
H12: at (2.848, 1.284, -0.554); relaxed (2.841, 1.273, -0.552); force (0.028, 0.111, 0.008); work (-0.001)
H13: at (1.275, 2.117, 1.187); relaxed (1.286, 2.125, 1.202); force (-0.193, -0.380, -0.092); work (-0.003)
H14: at (-2.376, 0.512, 1.599); relaxed (-2.367, 0.506, 1.613); force (0.627, 0.567, 0.341); work (0.004)

Sum of the work: 0.215 eV. Energy above the relaxed shape: 0.216 eV

C#C[C@H]1C=C[C@H]([N+](=O)[O-])C=C1

C1: at (-0.569, 2.189, -2.743); relaxed (-0.653, 2.145, -2.970); force (-2.734, 3.074, -4.780); work (0.590)
C2: at (0.089, 1.453, -2.076); relaxed (-0.126, 1.502, -2.098); force (-3.750, 5.232, -5.625); work (0.593)
C3: at (0.527, 0.751, -1.130); relaxed (0.500, 0.716, -1.028); force (5.044, -7.871, 10.873); work (0.624)
C4: at (0.311, 1.187, 0.417); relaxed (0.188, 1.305, 0.319); force (0.330, 5.727, -8.274); work (0.723)
C5: at (-0.248, 0.491, 1.286); relaxed (-0.237, 0.585, 1.353); force (-0.528, 4.130, 3.803); work (0.319)
C6: at (-0.475, -0.816, 1.222); relaxed (-0.461, -0.889, 1.275); force (-2.672, -8.291, 0.085); work (0.286)
N7: at (0.586, -1.567, 2.011); relaxed (0.563, -1.581, 2.177); force (-11.801, -0.864, 4.349); work (0.503)
O8: at (0.176, -2.167, 2.991); relaxed (0.126, -2.272, 3.084); force (-0.476, -1.516, 0.788); work (0.128)
O9: at (1.609, -1.298, 1.781); relaxed (1.740, -1.398, 1.927); force (13.843, 2.409, -3.252); work (0.549)
C10: at (-0.373, -1.499, -0.057); relaxed (-0.318, -1.452, -0.101); force (1.797, 3.060, -6.782); work (0.271)
C11: at (0.106, -0.786, -1.191); relaxed (0.111, -0.732, -1.132); force (0.505, 0.268, 1.299); work (0.047)
H12: at (-1.125, 2.782, -3.632); relaxed (-1.114, 2.713, -3.739); force (1.789, -1.759, 2.903); work (-0.085)
H13: at (1.610, 0.944, -0.932); relaxed (1.586, 0.780, -1.176); force (0.196, -1.113, -1.224); work (0.238)
H14: at (0.293, 2.331, 0.367); relaxed (0.327, 2.372, 0.422); force (0.496, -1.627, 0.963); work (0.002)
H15: at (-0.408, 1.143, 2.108); relaxed (-0.438, 1.059, 2.304); force (-0.696, -0.568, 1.559); work (0.187)
H16: at (-1.390, -1.208, 1.652); relaxed (-1.408, -1.175, 1.725); force (-0.234, 0.544, 0.549); work (0.031)
H17: at (-0.624, -2.475, -0.416); relaxed (-0.578, -2.494, -0.230); force (-0.488, -0.759, 1.271); work (0.114)
H18: at (0.284, -1.188, -2.231); relaxed (0.191, -1.183, -2.113); force (-0.618, -0.077, 1.495); work (0.117)

Sum of the work: 5.236 eV. Energy above the relaxed shape: 4.986 eV

C=C[C@@H](CO)C[C@H](C=C)C1CC1

C1: at (2.023, 0.135, -2.408); relaxed (2.023, 0.135, -2.408); force (0.014, -0.015, 0.005); work (0.000)
C2: at (1.341, 0.930, -1.582); relaxed (1.341, 0.930, -1.582); force (0.020, 0.121, -0.054); work (0.000)
C3: at (1.363, 0.832, -0.088); relaxed (1.363, 0.832, -0.088); force (0.019, -0.078, 0.417); work (0.000)
C4: at (2.234, 1.952, 0.480); relaxed (2.234, 1.952, 0.480); force (0.252, -0.312, 3.437); work (0.000)
O5: at (3.586, 1.846, 0.079); relaxed (3.586, 1.846, 0.079); force (-0.238, 0.067, 0.384); work (0.000)
C6: at (-0.043, 0.927, 0.504); relaxed (-0.043, 0.927, 0.504); force (-0.041, -0.030, 0.017); work (0.000)
C7: at (-1.028, -0.138, 0.001); relaxed (-1.028, -0.138, 0.001); force (0.026, -0.003, -0.022); work (0.000)
C8: at (-2.375, 0.118, 0.608); relaxed (-2.375, 0.118, 0.608); force (0.023, 0.000, 0.028); work (0.000)
C9: at (-3.475, 0.392, -0.091); relaxed (-3.475, 0.392, -0.091); force (-0.028, 0.001, -0.008); work (0.000)
C10: at (-0.502, -1.536, 0.276); relaxed (-0.502, -1.536, 0.276); force (-0.019, 0.005, 0.010); work (0.000)
C11: at (-1.421, -2.697, 0.515); relaxed (-1.421, -2.697, 0.515); force (0.010, 0.029, 0.012); work (0.000)
C12: at (-0.588, -2.148, 1.646); relaxed (-0.588, -2.148, 1.646); force (0.016, -0.029, -0.025); work (0.000)
H13: at (2.620, -0.684, -2.026); relaxed (2.620, -0.684, -2.026); force (-0.004, 0.003, -0.004); work (0.000)
H14: at (1.993, 0.275, -3.479); relaxed (1.993, 0.275, -3.479); force (-0.009, -0.009, 0.017); work (0.000)
H15: at (0.749, 1.743, -1.997); relaxed (0.749, 1.743, -1.997); force (0.007, -0.012, 0.006); work (0.000)
H16: at (1.828, -0.114, 0.200); relaxed (1.828, -0.114, 0.200); force (-0.009, 0.017, -0.016); work (0.000)
H17: at (1.815, 2.922, 0.189); relaxed (1.815, 2.922, 0.189); force (0.041, 0.015, 0.330); work (0.000)
H18: at (2.237, 1.885, 1.894); relaxed (2.236, 1.901, 1.567); force (-0.034, 0.243, -4.425); work (0.725)
H19: at (3.595, 1.749, -0.878); relaxed (3.595, 1.749, -0.878); force (-0.060, -0.032, -0.053); work (0.000)
H20: at (-0.456, 1.915, 0.281); relaxed (-0.456, 1.915, 0.281); force (0.002, 0.011, -0.002); work (0.000)
H21: at (0.025, 0.850, 1.593); relaxed (0.025, 0.850, 1.593); force (0.032, 0.009, -0.029); work (0.000)
H22: at (-1.130, -0.034, -1.083); relaxed (-1.130, -0.034, -1.083); force (-0.010, -0.002, -0.017); work (0.000)
H23: at (-2.432, 0.104, 1.693); relaxed (-2.432, 0.104, 1.693); force (-0.003, 0.000, -0.013); work (0.000)
H24: at (-3.458, 0.421, -1.173); relaxed (-3.458, 0.421, -1.173); force (0.002, 0.000, 0.001); work (0.000)
H25: at (-4.418, 0.594, 0.396); relaxed (-4.418, 0.594, 0.396); force (0.006, 0.001, 0.000); work (0.000)
H26: at (0.398, -1.774, -0.277); relaxed (0.398, -1.774, -0.277); force (0.007, 0.001, -0.001); work (0.000)
H27: at (-1.146, -3.656, 0.103); relaxed (-1.146, -3.656, 0.103); force (0.004, -0.011, -0.008); work (0.000)
H28: at (-2.481, -2.493, 0.539); relaxed (-2.481, -2.493, 0.539); force (-0.007, -0.007, 0.000); work (0.000)
H29: at (0.249, -2.735, 1.993); relaxed (0.249, -2.735, 1.993); force (-0.007, 0.003, 0.003); work (0.000)
H30: at (-1.104, -1.599, 2.419); relaxed (-1.104, -1.599, 2.419); force (-0.008, 0.015, 0.012); work (0.000)

Sum of the work: 0.725 eV. Energy above the relaxed shape: 0.982 eV

C/C(=C\F)c1ccncc1

C1: at (-0.785, 0.490, -2.058); relaxed (-0.753, 0.548, -2.145); force (-1.646, 2.030, -2.253); work (0.131)
C2: at (-0.475, 1.007, -0.717); relaxed (-0.387, 0.955, -0.749); force (1.218, -7.463, -1.725); work (0.275)
C3: at (-0.528, 2.171, -0.268); relaxed (-0.418, 2.229, -0.360); force (-0.395, 5.995, -0.719); work (0.185)
F4: at (-0.936, 3.137, -1.190); relaxed (-0.821, 3.210, -1.183); force (0.211, -0.270, 1.489); work (0.007)
C5: at (0.066, -0.047, 0.143); relaxed (0.061, -0.072, 0.211); force (0.722, -3.823, 0.031); work (0.047)
C6: at (-0.196, 0.051, 1.448); relaxed (-0.148, 0.046, 1.587); force (1.044, 0.467, 5.703); work (0.420)
C7: at (0.395, -0.805, 2.420); relaxed (0.316, -0.948, 2.436); force (-1.358, -4.657, -0.517); work (0.382)
N8: at (0.893, -2.087, 1.916); relaxed (0.952, -2.048, 2.022); force (-3.112, 5.051, 20.717); work (1.105)
C9: at (1.095, -2.110, 0.806); relaxed (1.131, -2.167, 0.706); force (7.053, -9.838, -9.872); work (0.901)
C10: at (0.705, -1.423, -0.109); relaxed (0.709, -1.227, -0.226); force (-5.286, 13.656, -14.859); work (2.197)
H11: at (-1.497, -0.343, -2.153); relaxed (-1.453, -0.287, -2.127); force (0.445, 0.194, 0.571); work (0.023)
H12: at (-1.225, 1.334, -2.637); relaxed (-1.204, 1.375, -2.684); force (-0.058, -0.596, 0.283); work (-0.019)
H13: at (0.083, 0.293, -2.662); relaxed (0.128, 0.225, -2.700); force (0.664, -0.500, 0.177); work (0.029)
H14: at (-0.111, 2.550, 0.642); relaxed (-0.120, 2.602, 0.609); force (-0.225, 0.312, 0.198); work (0.006)
H15: at (-0.721, 0.852, 1.947); relaxed (-0.691, 0.887, 1.996); force (-0.286, 0.491, -0.506); work (-0.008)
H16: at (0.153, -0.929, 3.546); relaxed (0.160, -0.864, 3.504); force (0.418, 1.036, -2.146); work (0.080)
H17: at (1.634, -2.984, 0.455); relaxed (1.639, -3.064, 0.375); force (0.265, -0.859, -0.295); work (0.047)
H18: at (0.822, -1.417, -1.360); relaxed (0.896, -1.399, -1.275); force (0.324, -1.227, 3.725); work (0.159)

Sum of the work: 5.967 eV. Energy above the relaxed shape: 5.606 eV

COC/C(O)=C/C(=O)OC

C1: at (3.070, 1.185, 1.643); relaxed (3.243, 1.048, 1.617); force (11.177, -8.448, 1.030); work (1.532)
O2: at (2.222, 0.619, 0.850); relaxed (2.111, 0.614, 0.898); force (-5.957, -0.668, 1.257); work (0.362)
C3: at (1.062, 0.838, 1.727); relaxed (0.934, 0.848, 1.618); force (-4.033, -0.871, -6.155); work (0.589)
C4: at (-0.221, 0.536, 0.822); relaxed (-0.254, 0.374, 0.846); force (-3.682, -3.606, -0.120); work (0.351)
O5: at (-1.500, 0.582, 1.401); relaxed (-1.387, 0.580, 1.515); force (11.058, 5.866, 10.079); work (1.193)
C6: at (-0.309, -0.230, -0.327); relaxed (-0.184, -0.190, -0.378); force (9.208, 4.228, 2.616); work (0.593)
C7: at (-1.335, -0.549, -1.093); relaxed (-1.403, -0.612, -1.034); force (-3.837, -3.121, -0.669); work (0.209)
O8: at (-2.431, -0.669, -0.551); relaxed (-2.527, -0.496, -0.555); force (-1.568, 0.642, -0.747); work (0.132)
O9: at (-1.059, -1.080, -2.282); relaxed (-1.198, -1.154, -2.238); force (-2.928, -0.658, -0.654); work (0.213)
C10: at (-2.439, -1.634, -2.788); relaxed (-2.385, -1.582, -2.913); force (2.726, 2.765, -4.925); work (0.453)
H11: at (3.496, 0.749, 2.703); relaxed (3.333, 0.516, 2.568); force (-2.352, 0.017, -1.616); work (0.299)
H12: at (4.140, 0.592, 1.101); relaxed (4.114, 0.837, 1.003); force (-1.807, 2.996, 1.223); work (0.331)
H13: at (3.074, 2.113, 1.841); relaxed (3.195, 2.123, 1.817); force (-0.084, 7.136, 0.291); work (0.027)
H14: at (0.971, 0.155, 2.497); relaxed (0.946, 0.326, 2.583); force (0.440, -0.947, 1.905); work (-0.005)
H15: at (0.831, 1.859, 1.873); relaxed (0.803, 1.917, 1.830); force (0.853, 1.272, 1.130); work (0.001)
H16: at (-2.060, 0.341, 0.859); relaxed (-2.111, 0.243, 0.941); force (-8.622, -4.117, -8.646); work (0.067)
H17: at (0.693, -0.277, -0.746); relaxed (0.769, -0.324, -0.859); force (-0.105, -0.451, -0.474); work (0.033)
H18: at (-2.859, -2.338, -2.123); relaxed (-2.897, -2.343, -2.332); force (-0.260, -0.559, 0.568); work (-0.053)
H19: at (-3.077, -0.660, -2.994); relaxed (-3.056, -0.741, -3.070); force (1.063, -2.416, 0.617); work (0.086)
H20: at (-2.066, -2.072, -3.903); relaxed (-2.046, -1.985, -3.861); force (-1.291, 0.941, 3.290); work (0.097)

Sum of the work: 6.513 eV. Energy above the relaxed shape: 6.606 eV